Computed reaction enthalpies from bond strengths (gas phase, 298.15 K, bond dissociation enthalpies in kcal/mol, from a machine-learned potential, ±0.5 kcal/mol):

C#Cc1cc(C(N)=O)n[nH]1 + hydrogen fluoride, F → NF + C#Cc1cc(C=O)n[nH]1
Broken: N-C in C#Cc1cc(C(N)=O)n[nH]1 102.5, F-H in hydrogen fluoride, F 136.3
Formed: N-F in NF 69.7, C-H in C#Cc1cc(C=O)n[nH]1 92.3
ΔH = 238.8 - 162.0 = 76.8 kcal/mol

C#Cc1cc(C2CC2)[nH]n1 + hydrogen sulfide, S → mercaptoacetylene, C#CS + c1cc(C2CC2)[nH]n1
Broken: C-C in C#Cc1cc(C2CC2)[nH]n1 143.4, S-H in hydrogen sulfide, S 90.9
Formed: C-S in mercaptoacetylene, C#CS 107.5, C-H in c1cc(C2CC2)[nH]n1 116.8
ΔH = 234.3 - 224.3 = 10.0 kcal/mol

C#Cc1cc(CO)[nH]n1 + bromine, BrBr → OCBr + C#Cc1cc(Br)[nH]n1
Broken: C-C in C#Cc1cc(CO)[nH]n1 107.2, Br-Br in bromine, BrBr 46.0
Formed: C-Br in OCBr 68.7, C-Br in C#Cc1cc(Br)[nH]n1 85.7
ΔH = 153.2 - 154.4 = -1.2 kcal/mol

C#Cc1cc(N(C)C)n[nH]1 + hydrogen, [H][H] → dimethylamine, CNC + C#Cc1ccn[nH]1
Broken: N-C in C#Cc1cc(N(C)C)n[nH]1 101.9, H-H in hydrogen, [H][H] 104.1
Formed: N-H in dimethylamine, CNC 93.8, C-H in C#Cc1ccn[nH]1 117.6
ΔH = 206.0 - 211.4 = -5.4 kcal/mol